**Calculated bond dissociation enthalpies (isolated molecules, 298.15 K, from a machine-learned potential, ±1.9 kJ/mol)**

CC(=O)CS(N)(=O)=O

{"bond": "C-C", "radicals_formed": "[CH3] (methyl radical) + NS(=O)(=O)C[C]=O", "bond_dissociation_enthalpy_kj_per_mol": 364.9}
{"bond": "C-C", "radicals_formed": "C[C]=O (acetyl radical) + [CH2]S(N)(=O)=O", "bond_dissociation_enthalpy_kj_per_mol": 355.0}
{"bond": "C-S", "radicals_formed": "[CH2]C(C)=O + N[S](=O)=O", "bond_dissociation_enthalpy_kj_per_mol": 284.6}
{"bond": "N-S", "radicals_formed": "CC(=O)C[S](=O)=O + [NH2] (amino radical)", "bond_dissociation_enthalpy_kj_per_mol": 333.6}
{"bond": "C-H", "radicals_formed": "[CH2]C(=O)CS(N)(=O)=O + [H] (hydrogen atom)", "bond_dissociation_enthalpy_kj_per_mol": 403.5}
{"bond": "C-H", "radicals_formed": "CC(=O)[CH]S(N)(=O)=O + [H] (hydrogen atom)", "bond_dissociation_enthalpy_kj_per_mol": 407.2}
{"bond": "N-H", "radicals_formed": "CC(=O)CS([NH])(=O)=O + [H] (hydrogen atom)", "bond_dissociation_enthalpy_kj_per_mol": 453.5}

CCCS(N)(=O)=O

{"bond": "C-C", "radicals_formed": "[CH3] (methyl radical) + [CH2]CS(N)(=O)=O", "bond_dissociation_enthalpy_kj_per_mol": 374.4}
{"bond": "C-C", "radicals_formed": "[CH2]C (ethyl radical) + [CH2]S(N)(=O)=O", "bond_dissociation_enthalpy_kj_per_mol": 386.5}
{"bond": "C-S", "radicals_formed": "[CH2]CC + N[S](=O)=O", "bond_dissociation_enthalpy_kj_per_mol": 316.8}
{"bond": "N-S", "radicals_formed": "CCC[S](=O)=O + [NH2] (amino radical)", "bond_dissociation_enthalpy_kj_per_mol": 325.5}
{"bond": "C-H", "radicals_formed": "[CH2]CCS(N)(=O)=O + [H] (hydrogen atom)", "bond_dissociation_enthalpy_kj_per_mol": 426.1}
{"bond": "C-H", "radicals_formed": "C[CH]CS(N)(=O)=O + [H] (hydrogen atom)", "bond_dissociation_enthalpy_kj_per_mol": 410.6}
{"bond": "C-H", "radicals_formed": "CC[CH]S(N)(=O)=O + [H] (hydrogen atom)", "bond_dissociation_enthalpy_kj_per_mol": 421.3}
{"bond": "N-H", "radicals_formed": "CCCS([NH])(=O)=O + [H] (hydrogen atom)", "bond_dissociation_enthalpy_kj_per_mol": 443.0}

CCS(N)(=O)=O

{"bond": "C-C", "radicals_formed": "[CH3] (methyl radical) + [CH2]S(N)(=O)=O", "bond_dissociation_enthalpy_kj_per_mol": 391.2}
{"bond": "C-S", "radicals_formed": "[CH2]C (ethyl radical) + N[S](=O)=O", "bond_dissociation_enthalpy_kj_per_mol": 316.0}
{"bond": "N-S", "radicals_formed": "CC[S](=O)=O + [NH2] (amino radical)", "bond_dissociation_enthalpy_kj_per_mol": 327.2}
{"bond": "C-H", "radicals_formed": "[CH2]CS(N)(=O)=O + [H] (hydrogen atom)", "bond_dissociation_enthalpy_kj_per_mol": 425.4}
{"bond": "C-H", "radicals_formed": "C[CH]S(N)(=O)=O + [H] (hydrogen atom)", "bond_dissociation_enthalpy_kj_per_mol": 420.5}
{"bond": "N-H", "radicals_formed": "CCS([NH])(=O)=O + [H] (hydrogen atom)", "bond_dissociation_enthalpy_kj_per_mol": 443.3}

CN(C)CS(N)(=O)=O

{"bond": "C-N", "radicals_formed": "[CH3] (methyl radical) + C[N]CS(N)(=O)=O", "bond_dissociation_enthalpy_kj_per_mol": 330.3}
{"bond": "C-N", "radicals_formed": "C[N]C + [CH2]S(N)(=O)=O", "bond_dissociation_enthalpy_kj_per_mol": 339.4}
{"bond": "C-S", "radicals_formed": "[CH2]N(C)C + N[S](=O)=O", "bond_dissociation_enthalpy_kj_per_mol": 274.9}
{"bond": "N-S", "radicals_formed": "CN(C)C[S](=O)=O + [NH2] (amino radical)", "bond_dissociation_enthalpy_kj_per_mol": 287.4}
{"bond": "C-H", "radicals_formed": "[CH2]N(C)CS(N)(=O)=O + [H] (hydrogen atom)", "bond_dissociation_enthalpy_kj_per_mol": 384.4}
{"bond": "C-H", "radicals_formed": "CN(C)[CH]S(N)(=O)=O + [H] (hydrogen atom)", "bond_dissociation_enthalpy_kj_per_mol": 376.8}
{"bond": "N-H", "radicals_formed": "CN(C)CS([NH])(=O)=O + [H] (hydrogen atom)", "bond_dissociation_enthalpy_kj_per_mol": 445.2}

COCS(N)(=O)=O

{"bond": "C-O", "radicals_formed": "[CH3] (methyl radical) + NS(=O)(=O)C[O]", "bond_dissociation_enthalpy_kj_per_mol": 357.6}
{"bond": "C-O", "radicals_formed": "C[O] (methoxy radical) + [CH2]S(N)(=O)=O", "bond_dissociation_enthalpy_kj_per_mol": 358.4}
{"bond": "C-S", "radicals_formed": "[CH2]OC + N[S](=O)=O", "bond_dissociation_enthalpy_kj_per_mol": 289.5}
{"bond": "N-S", "radicals_formed": "COC[S](=O)=O + [NH2] (amino radical)", "bond_dissociation_enthalpy_kj_per_mol": 318.7}
{"bond": "C-H", "radicals_formed": "[CH2]OCS(N)(=O)=O + [H] (hydrogen atom)", "bond_dissociation_enthalpy_kj_per_mol": 409.5}
{"bond": "C-H", "radicals_formed": "CO[CH]S(N)(=O)=O + [H] (hydrogen atom)", "bond_dissociation_enthalpy_kj_per_mol": 403.1}
{"bond": "N-H", "radicals_formed": "COCS([NH])(=O)=O + [H] (hydrogen atom)", "bond_dissociation_enthalpy_kj_per_mol": 448.0}

COc1ccc(CS(N)(=O)=O)cc1

{"bond": "C-O", "radicals_formed": "[CH3] (methyl radical) + NS(=O)(=O)Cc1ccc([O])cc1", "bond_dissociation_enthalpy_kj_per_mol": 273.9}
{"bond": "C-O", "radicals_formed": "C[O] (methoxy radical) + NS(=O)(=O)Cc1cc[c]cc1", "bond_dissociation_enthalpy_kj_per_mol": 428.0}
{"bond": "C-C", "radicals_formed": "COc1cc[c]cc1 + [CH2]S(N)(=O)=O", "bond_dissociation_enthalpy_kj_per_mol": 449.3}
{"bond": "C-S", "radicals_formed": "[CH2]c1ccc(OC)cc1 + N[S](=O)=O", "bond_dissociation_enthalpy_kj_per_mol": 266.2}
{"bond": "N-S", "radicals_formed": "COc1ccc(C[S](=O)=O)cc1 + [NH2] (amino radical)", "bond_dissociation_enthalpy_kj_per_mol": 325.1}
{"bond": "C-H", "radicals_formed": "[CH2]Oc1ccc(CS(N)(=O)=O)cc1 + [H] (hydrogen atom)", "bond_dissociation_enthalpy_kj_per_mol": 409.3}
{"bond": "C-H", "radicals_formed": "COc1[c]cc(CS(N)(=O)=O)cc1 + [H] (hydrogen atom)", "bond_dissociation_enthalpy_kj_per_mol": 472.4}
{"bond": "C-H", "radicals_formed": "COc1c[c]c(CS(N)(=O)=O)cc1 + [H] (hydrogen atom)", "bond_dissociation_enthalpy_kj_per_mol": 472.7}
{"bond": "C-H", "radicals_formed": "COc1ccc([CH]S(N)(=O)=O)cc1 + [H] (hydrogen atom)", "bond_dissociation_enthalpy_kj_per_mol": 382.4}
{"bond": "N-H", "radicals_formed": "COc1ccc(CS([NH])(=O)=O)cc1 + [H] (hydrogen atom)", "bond_dissociation_enthalpy_kj_per_mol": 445.3}

C[Si](C)(C)CS(N)(=O)=O

{"bond": "C-Si", "radicals_formed": "[CH3] (methyl radical) + C[Si](C)CS(N)(=O)=O", "bond_dissociation_enthalpy_kj_per_mol": 388.0}
{"bond": "C-Si", "radicals_formed": "C[Si](C)C + [CH2]S(N)(=O)=O", "bond_dissociation_enthalpy_kj_per_mol": 403.8}
{"bond": "C-S", "radicals_formed": "[CH2][Si](C)(C)C + N[S](=O)=O", "bond_dissociation_enthalpy_kj_per_mol": 317.5}
{"bond": "N-S", "radicals_formed": "C[Si](C)(C)C[S](=O)=O + [NH2] (amino radical)", "bond_dissociation_enthalpy_kj_per_mol": 320.3}
{"bond": "C-H", "radicals_formed": "[CH2][Si](C)(C)CS(N)(=O)=O + [H] (hydrogen atom)", "bond_dissociation_enthalpy_kj_per_mol": 424.6}
{"bond": "C-H", "radicals_formed": "C[Si](C)(C)[CH]S(N)(=O)=O + [H] (hydrogen atom)", "bond_dissociation_enthalpy_kj_per_mol": 417.1}
{"bond": "N-H", "radicals_formed": "C[Si](C)(C)CS([NH])(=O)=O + [H] (hydrogen atom)", "bond_dissociation_enthalpy_kj_per_mol": 440.7}

N#Cc1ccc(CS(N)(=O)=O)cc1

{"bond": "C-C", "radicals_formed": "[C]#N + NS(=O)(=O)Cc1cc[c]cc1", "bond_dissociation_enthalpy_kj_per_mol": 558.3}
{"bond": "C-C", "radicals_formed": "N#Cc1cc[c]cc1 + [CH2]S(N)(=O)=O", "bond_dissociation_enthalpy_kj_per_mol": 443.5}
{"bond": "C-S", "radicals_formed": "[CH2]c1ccc(C#N)cc1 + N[S](=O)=O", "bond_dissociation_enthalpy_kj_per_mol": 259.5}
{"bond": "N-S", "radicals_formed": "N#Cc1ccc(C[S](=O)=O)cc1 + [NH2] (amino radical)", "bond_dissociation_enthalpy_kj_per_mol": 328.5}
{"bond": "C-H", "radicals_formed": "N#Cc1[c]cc(CS(N)(=O)=O)cc1 + [H] (hydrogen atom)", "bond_dissociation_enthalpy_kj_per_mol": 480.4}
{"bond": "C-H", "radicals_formed": "N#Cc1c[c]c(CS(N)(=O)=O)cc1 + [H] (hydrogen atom)", "bond_dissociation_enthalpy_kj_per_mol": 476.1}
{"bond": "C-H", "radicals_formed": "N#Cc1ccc([CH]S(N)(=O)=O)cc1 + [H] (hydrogen atom)", "bond_dissociation_enthalpy_kj_per_mol": 387.0}
{"bond": "N-H", "radicals_formed": "N#Cc1ccc(CS([NH])(=O)=O)cc1 + [H] (hydrogen atom)", "bond_dissociation_enthalpy_kj_per_mol": 446.8}